# Calculated bond dissociation enthalpies (isolated molecules, 298.15 K, some bonds left out, from a machine-learned potential, ±2 kJ/mol)

## CS(=O)(=O)c1ncon1

{"bond": "C-H", "radicals_formed": "CS(=O)(=O)c1n[c]on1 + [H]", "bond_dissociation_enthalpy_kj_per_mol": 503}
{"bond": "C-H", "radicals_formed": "[CH2]S(=O)(=O)c1ncon1 + [H]", "bond_dissociation_enthalpy_kj_per_mol": 441}
{"bond": "C-S", "radicals_formed": "C[S](=O)=O + [c]1ncon1", "bond_dissociation_enthalpy_kj_per_mol": 334}
{"bond": "C-S", "radicals_formed": "[CH3] + O=[S](=O)c1ncon1", "bond_dissociation_enthalpy_kj_per_mol": 315}

## CS(=O)(=O)c1nncc(C(F)CO)c1F

{"bond": "C-F", "radicals_formed": "CS(=O)(=O)c1[c]c(C(F)CO)cnn1 + [F]", "bond_dissociation_enthalpy_kj_per_mol": 512}
{"bond": "C-H", "radicals_formed": "CS(=O)(=O)c1nn[c]c(C(F)CO)c1F + [H]", "bond_dissociation_enthalpy_kj_per_mol": 464}
{"bond": "O-H", "radicals_formed": "CS(=O)(=O)c1nncc(C(F)C[O])c1F + [H]", "bond_dissociation_enthalpy_kj_per_mol": 449}
{"bond": "C-C", "radicals_formed": "CS(=O)(=O)c1nnc[c]c1F + OC[CH]F", "bond_dissociation_enthalpy_kj_per_mol": 443}
{"bond": "C-H", "radicals_formed": "[CH2]S(=O)(=O)c1nncc(C(F)CO)c1F + [H]", "bond_dissociation_enthalpy_kj_per_mol": 441}
{"bond": "C-F", "radicals_formed": "CS(=O)(=O)c1nncc([CH]CO)c1F + [F]", "bond_dissociation_enthalpy_kj_per_mol": 426}
{"bond": "C-O", "radicals_formed": "[CH2]C(F)c1cnnc(S(C)(=O)=O)c1F + [OH]", "bond_dissociation_enthalpy_kj_per_mol": 400}
{"bond": "C-H", "radicals_formed": "CS(=O)(=O)c1nncc(C(F)[CH]O)c1F + [H]", "bond_dissociation_enthalpy_kj_per_mol": 400}
{"bond": "C-H", "radicals_formed": "CS(=O)(=O)c1nncc([C](F)CO)c1F + [H]", "bond_dissociation_enthalpy_kj_per_mol": 377}
{"bond": "C-C", "radicals_formed": "CS(=O)(=O)c1nncc([CH]F)c1F + [CH2]O", "bond_dissociation_enthalpy_kj_per_mol": 324}
{"bond": "C-S", "radicals_formed": "[CH3] + O=[S](=O)c1nncc(C(F)CO)c1F", "bond_dissociation_enthalpy_kj_per_mol": 316}
{"bond": "C-S", "radicals_formed": "C[S](=O)=O + OCC(F)c1cnn[c]c1F", "bond_dissociation_enthalpy_kj_per_mol": 308}

## CS(=O)(=O)c1nnco1

{"bond": "C-H", "radicals_formed": "CS(=O)(=O)c1nn[c]o1 + [H]", "bond_dissociation_enthalpy_kj_per_mol": 511}
{"bond": "C-H", "radicals_formed": "[CH2]S(=O)(=O)c1nnco1 + [H]", "bond_dissociation_enthalpy_kj_per_mol": 441}
{"bond": "C-S", "radicals_formed": "C[S](=O)=O + [c]1nnco1", "bond_dissociation_enthalpy_kj_per_mol": 341}
{"bond": "C-S", "radicals_formed": "[CH3] + O=[S](=O)c1nnco1", "bond_dissociation_enthalpy_kj_per_mol": 320}

## CS(=O)(=O)c1nnnc2c3c(ncc12)CCCC3

{"bond": "C-H", "radicals_formed": "CS(=O)(=O)c1nnnc2c3c(n[c]c12)CCCC3 + [H]", "bond_dissociation_enthalpy_kj_per_mol": 452}
{"bond": "C-H", "radicals_formed": "[CH2]S(=O)(=O)c1nnnc2c3c(ncc12)CCCC3 + [H]", "bond_dissociation_enthalpy_kj_per_mol": 441}
{"bond": "C-H", "radicals_formed": "CS(=O)(=O)c1nnnc2c3c(ncc12)CC[CH]C3 + [H]", "bond_dissociation_enthalpy_kj_per_mol": 415}
{"bond": "C-H", "radicals_formed": "CS(=O)(=O)c1nnnc2c3c(ncc12)C[CH]CC3 + [H]", "bond_dissociation_enthalpy_kj_per_mol": 414}
{"bond": "C-H", "radicals_formed": "CS(=O)(=O)c1nnnc2c3c(ncc12)[CH]CCC3 + [H]", "bond_dissociation_enthalpy_kj_per_mol": 358}
{"bond": "C-H", "radicals_formed": "CS(=O)(=O)c1nnnc2c3c(ncc12)CCC[CH]3 + [H]", "bond_dissociation_enthalpy_kj_per_mol": 351}
{"bond": "C-S", "radicals_formed": "[CH3] + O=[S](=O)c1nnnc2c3c(ncc12)CCCC3", "bond_dissociation_enthalpy_kj_per_mol": 316}

## CS(=O)(=O)c1nnnn1C(=CCl)C(=O)OC(F)F

{"bond": "C-F", "radicals_formed": "CS(=O)(=O)c1nnnn1C(=CCl)C(=O)O[CH]F + [F]", "bond_dissociation_enthalpy_kj_per_mol": 518}
{"bond": "C-N", "radicals_formed": "CS(=O)(=O)C1=NN=N[N]1 + O=C([C]=CCl)OC(F)F", "bond_dissociation_enthalpy_kj_per_mol": 471}
{"bond": "C-H", "radicals_formed": "CS(=O)(=O)c1nnnn1C(=[C]Cl)C(=O)OC(F)F + [H]", "bond_dissociation_enthalpy_kj_per_mol": 465}
{"bond": "C-H", "radicals_formed": "CS(=O)(=O)c1nnnn1C(=CCl)C(=O)O[C](F)F + [H]", "bond_dissociation_enthalpy_kj_per_mol": 445}
{"bond": "C-H", "radicals_formed": "[CH2]S(=O)(=O)c1nnnn1C(=CCl)C(=O)OC(F)F + [H]", "bond_dissociation_enthalpy_kj_per_mol": 440}
{"bond": "C-C", "radicals_formed": "CS(=O)(=O)c1nnnn1[C]=CCl + O=[C]OC(F)F", "bond_dissociation_enthalpy_kj_per_mol": 440}
{"bond": "C-O", "radicals_formed": "CS(=O)(=O)c1nnnn1C([C]=O)=CCl + [O]C(F)F", "bond_dissociation_enthalpy_kj_per_mol": 426}
{"bond": "C-O", "radicals_formed": "CS(=O)(=O)c1nnnn1C(=CCl)C([O])=O + F[CH]F", "bond_dissociation_enthalpy_kj_per_mol": 421}
{"bond": "C-Cl", "radicals_formed": "[CH]=C(C(=O)OC(F)F)n1nnnc1S(C)(=O)=O + [Cl]", "bond_dissociation_enthalpy_kj_per_mol": 403}
{"bond": "C-S", "radicals_formed": "C[S](=O)=O + O=C(OC(F)F)C(=CCl)n1[c]nnn1", "bond_dissociation_enthalpy_kj_per_mol": 360}
{"bond": "C-S", "radicals_formed": "[CH3] + O=C(OC(F)F)C(=CCl)n1nnnc1[S](=O)=O", "bond_dissociation_enthalpy_kj_per_mol": 323}

## CS(=O)(=O)c1nnno1

{"bond": "C-H", "radicals_formed": "[CH2]S(=O)(=O)c1nnno1 + [H]", "bond_dissociation_enthalpy_kj_per_mol": 442}
{"bond": "C-S", "radicals_formed": "[CH3] + O=[S](=O)c1nnno1", "bond_dissociation_enthalpy_kj_per_mol": 325}

## CS(=O)(=O)c1nnon1

{"bond": "C-H", "radicals_formed": "[CH2]S(=O)(=O)c1nnon1 + [H]", "bond_dissociation_enthalpy_kj_per_mol": 441}
{"bond": "C-S", "radicals_formed": "C[S](=O)=O + [c]1nnon1", "bond_dissociation_enthalpy_kj_per_mol": 339}
{"bond": "C-S", "radicals_formed": "[CH3] + O=[S](=O)c1nnon1", "bond_dissociation_enthalpy_kj_per_mol": 317}

## CS(=O)(=O)c1nnsn1

{"bond": "C-H", "radicals_formed": "[CH2]S(=O)(=O)c1nnsn1 + [H]", "bond_dissociation_enthalpy_kj_per_mol": 439}
{"bond": "C-S", "radicals_formed": "C[S](=O)=O + [c]1nnsn1", "bond_dissociation_enthalpy_kj_per_mol": 323}
{"bond": "C-S", "radicals_formed": "[CH3] + O=[S](=O)c1nnsn1", "bond_dissociation_enthalpy_kj_per_mol": 313}